## Bond dissociation enthalpy by substituent, computed (isolated molecules, 298.15 K, ±1.9 kJ/mol)

substituent: molecule | product | bond dissociation enthalpy (kJ/mol)
2-furyl: CCC(=S)Cc1ccco1 | CC[C]=S + [CH2]c1ccco1 | 283.2
4-methoxyphenyl: CCC(=S)Cc1ccc(OC)cc1 | CC[C]=S + [CH2]c1ccc(OC)cc1 | 298.4
dimethylamino: CCC(=S)CN(C)C | CC[C]=S + [CH2]N(C)C | 315.0
bromo: CCC(=S)CBr | CC[C]=S + [CH2]Br | 341.7
H: CCC(C)=S | CC[C]=S + [CH3] | 350.0
propargyl: C#CCCC(=S)CC | C#CC[CH2] + CC[C]=S | 351.2
methoxymethyl: CCC(=S)CCOC | CC[C]=S + [CH2]COC | 356.9
2-oxopropyl: CCC(=S)CCC(C)=O | CC[C]=S + [CH2]CC(C)=O | 358.2

isopropenyl: C=C(C)N(Cc1ccccc1)C(=O)O | C=C(C)N([C]=O)Cc1ccccc1 + [OH] | 434.7
4-chlorophenyl: O=C(O)N(Cc1ccccc1)c1ccc(Cl)cc1 | O=[C]N(Cc1ccccc1)c1ccc(Cl)cc1 + [OH] | 447.4
methoxymethyl: COCN(Cc1ccccc1)C(=O)O | COCN([C]=O)Cc1ccccc1 + [OH] | 449.7
trimethylsilyl: C[Si](C)(C)N(Cc1ccccc1)C(=O)O | C[Si](C)(C)N([C]=O)Cc1ccccc1 + [OH] | 451.3
nitro: O=C(O)N(Cc1ccccc1)[N+](=O)[O-] | O=[C]N(Cc1ccccc1)[N+](=O)[O-] + [OH] | 453.4
H: O=C(O)NCc1ccccc1 | O=[C]NCc1ccccc1 + [OH] | 457.1

bromo: C=CC(C#N)CBr | C=C[C](C#N)CBr + [H] | 331.0
H: C=CC(C)C#N | C=C[C](C)C#N + [H] | 331.6
aminomethyl: C=CC(C#N)CCN | C=C[C](C#N)CCN + [H] | 333.7
allyl: C=CCCC(C#N)C=C | C=CCC[C](C#N)C=C + [H] | 335.5
4-chlorophenyl: C=CC(C#N)Cc1ccc(Cl)cc1 | C=C[C](C#N)Cc1ccc(Cl)cc1 + [H] | 337.4
phenoxy: C=CC(C#N)COc1ccccc1 | C=C[C](C#N)COc1ccccc1 + [H] | 338.3
hydroxymethyl: C=CC(C#N)CCO | C=C[C](C#N)CCO + [H] | 338.7